Tautomeric equilibria (computed, isolated molecules, 298.15 K, from a machine-learned potential, ±1.5 kJ/mol)

tautomer A: tautomer B | ΔH (A to B) (kJ/mol) | ΔG (A to B) (kJ/mol)
- CNC=CO: CNCC=O | -19 | -19
- C=C(O)NCNC: CNCNC(C)=O | -97 | -103
- CNCN=C(C)O: CNCNC(C)=O | -41 | -46
- C=C(O)OCNC: CNCOC(C)=O | -111 | -114
- COC(O)=CNC=CO: COC(=O)CNCC=O | -127 | -126
- COC(=O)CNC=CO: COC(=O)CNCC=O | -34 | -32
- COC(O)=CNCC=O: COC(=O)CNCC=O | -110 | -108
- COC(O)=CNCCO: COC(=O)CNCCO | -111 | -107
- COC(O)=CNCCl: COC(=O)CNCCl | -108 | -107